## Deprotonation enthalpies, calculated (isolated molecules, 298.15 K, ±3 kJ/mol)

### CC(C)(C)c1c(C#N)cccc1C=NO

| ion formed | atom | deprotonation enthalpy (kJ/mol) |
| --- | --- | --- |
| CC(C)(C)c1c(C#N)cccc1C=N[O-] | O | 1442.4 |

### CC(C)(C)c1c(C(=O)NC2CCCCN2)ccc2c1CCCC2

| ion formed | atom | deprotonation enthalpy (kJ/mol) |
| --- | --- | --- |
| CC(C)(C)c1c(C(=O)[N-]C2CCCCN2)ccc2c1CCCC2 | N | 1471.6 |
| CC(C)(C)c1c(C(=O)NC2CCCC[N-]2)ccc2c1CCCC2 | N | 1567.5 |

### CC(C)(C)c1c(C=NO)cnnc1S(N)(=O)=O

| ion formed | atom | deprotonation enthalpy (kJ/mol) |
| --- | --- | --- |
| CC(C)(C)c1c(C=N[O-])cnnc1S(N)(=O)=O | O | 1388.1 |
| CC(C)(C)c1c(C=NO)cnnc1S([NH-])(=O)=O | N | 1411.5 |

### CC(C)(C)c1c(OC(F)F)ccc(C=NO)c1Br

| ion formed | atom | deprotonation enthalpy (kJ/mol) |
| --- | --- | --- |
| CC(C)(C)c1c(OC(F)F)ccc(C=N[O-])c1Br | O | 1442.3 |

### CC(C)(C)c1c[nH]c(C(=O)CNO)n1

| ion formed | atom | deprotonation enthalpy (kJ/mol) |
| --- | --- | --- |
| CC(C)(C)c1c[n-]c(C(=O)CNO)n1 | N | 1399.0 |
| CC(C)(C)c1c[nH]c(C(=O)[CH-]NO)n1 | C | 1448.8 |

### CC(C)(C)c1c[nH]c(OC2CCC(Br)CN2CN)n1

| ion formed | atom | deprotonation enthalpy (kJ/mol) |
| --- | --- | --- |
| CC(C)(C)c1c[n-]c(OC2CCC(Br)CN2CN)n1 | N | 1424.2 |
| CC(C)(C)c1c[nH]c(OC2CCC(Br)CN2C[NH-])n1 | N | 1575.9 |

### CC(C)(C)c1c[nH]nn1

| ion formed | atom | deprotonation enthalpy (kJ/mol) |
| --- | --- | --- |
| CC(C)(C)c1c[n-]nn1 | N | 1430.6 |